# Computed reaction enthalpies from bond strengths (gas phase, 298.15 K, bond dissociation enthalpies in kJ/mol, ±2 kJ/mol)

CC(=O)ON1CCOC(C2CC2)C1 + [H][H] → ON1CCOC(C2CC2)C1 + CC=O
Broken: O-C in CC(=O)ON1CCOC(C2CC2)C1 280.2, H-H in [H][H] 435.4
Formed: O-H in ON1CCOC(C2CC2)C1 315.1, C-H in CC=O 372.9
ΔH = 715.6 - 688.0 = 27.6 kJ/mol